## Reaction enthalpies from bond strengths (calculated, isolated molecules, 298.15 K, bond dissociation enthalpies in kJ/mol, ±1.9 kJ/mol)

C=CCC(F)F + S → FC(F)S + C=CC: ΔH 38.2 kJ/mol
  broken: C-C in C=CCC(F)F 339.8, S-H in S 380.5
  formed: C-S in FC(F)S 316.5, C-H in C=CC 365.6

C=CCC=CC(C)C + C → CC=CC(C)C + C=CC: ΔH 8.8 kJ/mol
  broken: C-C in C=CCC=CC(C)C 360.4, C-H in C 438.0
  formed: C-C in CC=CC(C)C 424.0, C-H in C=CC 365.6